## Bonds broken and formed, calculated (gas phase, 298.15 K, bond dissociation enthalpies in kJ/mol, from a machine-learned potential, ±2 kJ/mol)

C=CC1COOC1 + BrBr (bromine) -> C=CBr + BrC1COOC1
Broken: C-C in C=CC1COOC1 420.2, Br-Br in BrBr (bromine) 192.5
Formed: C-Br in C=CBr 333.9, C-Br in BrC1COOC1 289.0
ΔH = 612.7 - 622.9 = -10.2 kJ/mol